Enthalpies of homolysis, calculated (gas phase, 298.15 K, some bonds left out, from a machine-learned potential, ±2 kJ/mol)

**COCCc1cccc(C2CC2)c1**

| bond | radicals formed | enthalpy of homolysis (kJ/mol) |
| --- | --- | --- |
| C-C | [CH2]OC + [CH2]c1cccc(C2CC2)c1 | 311 |
| C-O | [CH3] + [O]CCc1cccc(C2CC2)c1 | 348 |
| C-O | C[O] + [CH2]Cc1cccc(C2CC2)c1 | 360 |
| C-H | COC[CH]c1cccc(C2CC2)c1 + [H] | 376 |
| C-H | CO[CH]Cc1cccc(C2CC2)c1 + [H] | 397 |
| C-H | [CH2]OCCc1cccc(C2CC2)c1 + [H] | 402 |
| C-H | COCCc1cccc([C]2CC2)c1 + [H] | 407 |
| C-C | [CH2]COC + [c]1cccc(C2CC2)c1 | 431 |
| C-H | COCCc1cccc(C2[CH]C2)c1 + [H] | 452 |
| C-H | COCCc1[c]c(C2CC2)ccc1 + [H] | 468 |
| C-H | COCCc1c[c]cc(C2CC2)c1 + [H] | 469 |
| C-C | COCCc1c[c]ccc1 + [CH]1CC1 | 469 |
| C-H | COCCc1cc[c]c(C2CC2)c1 + [H] | 469 |
| C-H | COCCc1[c]ccc(C2CC2)c1 + [H] | 471 |

**CC(=O)OCC=CCc1ccccc1**

| bond | radicals formed | enthalpy of homolysis (kJ/mol) |
| --- | --- | --- |
| C-O | CC([O])=O + [CH2]C=CCc1ccccc1 | 309 |
| C-H | CC(=O)OCC=C[CH]c1ccccc1 + [H] | 329 |
| C-H | CC(=O)O[CH]C=CCc1ccccc1 + [H] | 350 |
| C-C | [CH2]C=CCOC(C)=O + [c]1ccccc1 | 369 |
| C-C | [CH]=CCOC(C)=O + [CH2]c1ccccc1 | 374 |
| C-C | [CH3] + O=[C]OCC=CCc1ccccc1 | 392 |
| C-H | [CH2]C(=O)OCC=CCc1ccccc1 + [H] | 412 |
| C-O | C[C]=O + [O]CC=CCc1ccccc1 | 416 |
| C-C | [CH2]OC(C)=O + [CH]=CCc1ccccc1 | 420 |
| C-H | CC(=O)OCC=[C]Cc1ccccc1 + [H] | 453 |
| C-H | CC(=O)OC[C]=CCc1ccccc1 + [H] | 457 |
| C-H | CC(=O)OCC=CCc1c[c]ccc1 + [H] | 470 |
| C-H | CC(=O)OCC=CCc1[c]cccc1 + [H] | 471 |
| C-H | CC(=O)OCC=CCc1cc[c]cc1 + [H] | 472 |

**C[SiH2]Oc1ccccc1**

| bond | radicals formed | enthalpy of homolysis (kJ/mol) |
| --- | --- | --- |
| C-Si | [CH3] + [SiH2]Oc1ccccc1 | 389 |
| Si-H | C[SiH]Oc1ccccc1 + [H] | 393 |
| O-Si | C[SiH2] + [O]c1ccccc1 | 408 |
| C-H | [CH2][SiH2]Oc1ccccc1 + [H] | 427 |
| C-H | C[SiH2]Oc1c[c]ccc1 + [H] | 471 |
| C-O | C[SiH2][O] + [c]1ccccc1 | 472 |
| C-H | C[SiH2]Oc1[c]cccc1 + [H] | 472 |
| C-H | C[SiH2]Oc1cc[c]cc1 + [H] | 475 |

**C=CC(=O)CC(=O)SC**

| bond | radicals formed | enthalpy of homolysis (kJ/mol) |
| --- | --- | --- |
| C-S | C=CC(=O)C[C]=O + C[S] | 316 |
| C-C | [CH2]C(=O)C=C + CS[C]=O | 317 |
| C-C | C=C[C]=O + [CH2]C(=O)SC | 322 |
| C-S | C=CC(=O)CC(=O)[S] + [CH3] | 325 |
| C-H | C=CC(=O)[CH]C(=O)SC + [H] | 388 |
| C-H | [CH2]SC(=O)CC(=O)C=C + [H] | 401 |
| C-C | [CH]=C + CSC(=O)C[C]=O | 403 |
| C-H | C=[C]C(=O)CC(=O)SC + [H] | 455 |
| C-H | [CH]=CC(=O)CC(=O)SC + [H] | 464 |

**CN(C)C(O)C(=O)OCCO**

| bond | radicals formed | enthalpy of homolysis (kJ/mol) |
| --- | --- | --- |
| C-N | C[N]C + O=C([CH]O)OCCO | 283 |
| C-H | CN(C)[C](O)C(=O)OCCO + [H] | 333 |
| C-O | CN(C)[CH]C(=O)OCCO + [OH] | 334 |
| C-N | [CH3] + C[N]C(O)C(=O)OCCO | 340 |
| C-C | CN(C)[CH]O + O=[C]OCCO | 365 |
| C-C | [CH2]OC(=O)C(O)N(C)C + [CH2]O | 366 |
| C-H | CN(C)C(O)C(=O)OC[CH]O + [H] | 382 |
| C-H | [CH2]N(C)C(O)C(=O)OCCO + [H] | 393 |
| C-O | [CH2]COC(=O)C(O)N(C)C + [OH] | 398 |
| C-H | CN(C)C(O)C(=O)O[CH]CO + [H] | 419 |
| C-O | CN(C)C(O)[C]=O + [O]CCO | 421 |
| O-H | CN(C)C(O)C(=O)OCC[O] + [H] | 447 |
| O-H | CN(C)C([O])C(=O)OCCO + [H] | 458 |